Computed bond lengths and angles (isolated molecules, atoms numbered as in the SMILES, hydrogens last)

**Cc1cn[nH]c1[P@](C)C/N=N/c1ccc2nnsc2c1**

bond,length (Å)
C1-C2,1.493
C2:C3,1.409
C3:N4,1.331
N4:N5,1.338
N5:C6,1.362
C6-P7,1.803
P7-C8,1.838
P7-C9,1.870
C9-N10,1.446
N10=N11,1.249
N11-C12,1.427
C12:C13,1.413
C13:C14,1.374
C14:C15,1.404
C15:N16,1.379
N16:N17,1.270
N17:S18,1.715
S18:C19,1.705
C19:C20,1.399
C6:C2,1.387
C20:C12,1.381
C19:C15,1.402

angle,value (degrees)
C1-C2-C3,128.1
C1-C2-C6,127.5
C3-C2-C6,104.4
C2-C3-N4,112.2
C3-N4-N5,104.2
N4-N5-C6,113.6
N5-C6-P7,126.4
N5-C6-C2,105.6
P7-C6-C2,128.0
C6-P7-C8,101.0
C6-P7-C9,99.3
C8-P7-C9,100.3
P7-C9-N10,110.7
C9-N10-N11,111.8

**CC(=O)C[C@H](O)[Si](C)(C)C**

bond,length (Å)
C1-C2,1.505
C2=O3,1.215
C2-C4,1.514
C4-C5,1.522
C5-O6,1.431
C5-Si7,1.893
Si7-C8,1.862
Si7-C9,1.866
Si7-C10,1.871

angle,value (degrees)
C1-C2-O3,121.6
C1-C2-C4,116.8
O3-C2-C4,121.6
C2-C4-C5,113.3
C4-C5-O6,110.7
C4-C5-Si7,114.0
O6-C5-Si7,106.3
C5-Si7-C8,108.1
C5-Si7-C9,108.7
C5-Si7-C10,108.6
C8-Si7-C9,110.6
C8-Si7-C10,110.5
C9-Si7-C10,110.3